# Reaction enthalpies from bond strengths, calculated (gas phase, 298.15 K, bond dissociation enthalpies in kcal/mol, ±0.6 kcal/mol)

O=C(O)c1cccc(S(=O)(=O)NCCO)c1 + N → NS(=O)(=O)c1cccc(C(=O)O)c1 + NCCO
Broken: S-N in O=C(O)c1cccc(S(=O)(=O)NCCO)c1 74.6, N-H in N 107.2
Formed: S-N in NS(=O)(=O)c1cccc(C(=O)O)c1 76.8, N-H in NCCO 100.3
ΔH = 181.8 - 177.1 = 4.7 kcal/mol

O=C(O)c1cccc(S(=O)(=O)NCCl)c1 + N → NCCl + NS(=O)(=O)c1cccc(C(=O)O)c1
Broken: C-N in O=C(O)c1cccc(S(=O)(=O)NCCl)c1 88.9, N-H in N 107.2
Formed: C-N in NCCl 89.0, N-H in NS(=O)(=O)c1cccc(C(=O)O)c1 106.1
ΔH = 196.1 - 195.1 = 1.0 kcal/mol

O=C(O)c1cccc(S(=O)(=O)NCF)c1 + Br → O=C(O)c1cccc(S(=O)(=O)NCBr)c1 + F
Broken: C-F in O=C(O)c1cccc(S(=O)(=O)NCF)c1 111.7, Br-H in Br 87.2
Formed: C-Br in O=C(O)c1cccc(S(=O)(=O)NCBr)c1 66.7, F-H in F 136.3
ΔH = 198.9 - 203.0 = -4.1 kcal/mol